# Heats of reaction, computed (gas phase, 298.15 K, ±0.6 to 1.2 kcal/mol)

reaction: reaction enthalpy (kcal/mol), ΔG (kcal/mol)
CSc1cccc(CO)c1 + O[N+](=O)[O-] (nitric acid) = CSc1cc(CO)ccc1[N+](=O)[O-] + O (water): -24.6, -23.3
CSc1cccc(CO)c1 + ClCl (chlorine) = CSc1cccc(C(O)Cl)c1 + Cl (hydrogen chloride): -33.0, -32.0
COC(=O)CC(C)(OC)OC + ClCl (chlorine) = COC(=O)C(Cl)C(C)(OC)OC + Cl (hydrogen chloride): -24.6, -24.0
COC(=O)CC(C)(OC)OC + C (methane) = CCC(=O)OC + COC(C)OC: 5.4, 1.9
C[Si](C)(C)Cc1cccc(C2CO2)c1 + ClCl (chlorine) = C[Si](C)(C)Cc1cccc(C2CO2)c1Cl + Cl (hydrogen chloride): -29.5, -28.5
C[Si](C)(C)Cc1cccc(C2CO2)c1 + ClCl (chlorine) = C[Si](C)(CCl)Cc1cccc(C2CO2)c1 + Cl (hydrogen chloride): -26.5, -25.6
NC1CCCC(Cl)N1 + O (water) = NC1CCCC(O)N1 + Cl (hydrogen chloride): 5.8, 6.4
NC1CCCC(Cl)N1 + ClCl (chlorine) = NC1CCC(Cl)C(Cl)N1 + Cl (hydrogen chloride): -28.5, -27.7
CC(CN)Cc1ccccc1 + C (methane) = CCCc1ccccc1 + CCN (ethylamine): 4.8, 1.9
CC(CN)Cc1ccccc1 + C (methane) = CCCN + CCc1ccccc1 (ethylbenzene): 5.1, 2.2
N#CC(O)(Cc1ccco1)C(=O)O + O[N+](=O)[O-] (nitric acid) = N#CC(O)(Cc1cc([N+](=O)[O-])co1)C(=O)O + O (water): -25.8, -24.2
N#CC(O)(Cc1ccco1)C(=O)O + C (methane) = C#N (hydrogen cyanide) + CC(O)(Cc1ccco1)C(=O)O: 0.0, 0.2
C=C(c1c(CC)c(Br)c2nnc(C=NO)nc2c1F)C(F)(F)F + ClCl (chlorine) = C=C(c1c(CCCl)c(Br)c2nnc(C=NO)nc2c1F)C(F)(F)F + Cl (hydrogen chloride): -27.9, -26.9
C=C(c1c(CC)c(Br)c2nnc(C=NO)nc2c1F)C(F)(F)F + Br (hydrogen bromide) = CCc1c(C(C)(Br)C(F)(F)F)c(F)c2nc(C=NO)nnc2c1Br: -1.8, 10.5